Enthalpies of isomers, calculated (isolated molecules, 298.15 K)

**C14H20N6 (±0.3 kcal/mol)**

{"isomer": "N#C[C@H]1CC[C@H](/N=N/[C@H]2CCCc3[nH]ccc3N2)CN1", "enthalpy_above_the_lowest_of_these_kcal_per_mol": 0.4}
{"isomer": "N#C[C@H]1CC[C@H](/N=N/[C@@H]2CCCc3[nH]ccc3N2)CN1", "enthalpy_above_the_lowest_of_these_kcal_per_mol": 0.0}

**C16H22ClN3O2S2 (±0.3 kcal/mol)**

{"isomer": "Cc1cnc(C[C@]2(/C=C/S)[C@@H](Cl)CSC[C@@]2(/C=N\\O)CCO)cn1", "enthalpy_above_the_lowest_of_these_kcal_per_mol": 3.9}
{"isomer": "Cc1cnc(C[C@]2(/C=C/S)[C@H](Cl)CSC[C@]2(/C=N\\O)CCO)cn1", "enthalpy_above_the_lowest_of_these_kcal_per_mol": 3.1}
{"isomer": "Cc1cnc(C[C@]2(/C=C/S)[C@H](Cl)CSC[C@@]2(/C=N\\O)CCO)cn1", "enthalpy_above_the_lowest_of_these_kcal_per_mol": 2.1}
{"isomer": "Cc1cnc(C[C@]2(/C=C/S)[C@H](Cl)CSC[C@]2(/C=N/O)CCO)cn1", "enthalpy_above_the_lowest_of_these_kcal_per_mol": 0.0}

**C8H11ClOSi (±0.5 kcal/mol)**

{"isomer": "C[SiH2]OCc1ccc(Cl)cc1", "enthalpy_above_the_lowest_of_these_kcal_per_mol": 0.4}
{"isomer": "ClCC[SiH2]Oc1ccccc1", "enthalpy_above_the_lowest_of_these_kcal_per_mol": 0.0}

**C15H19ClO (±0.3 kcal/mol)**

{"isomer": "C=C[C@H](CCO)C[C@H](C=C)c1ccc(Cl)cc1", "enthalpy_above_the_lowest_of_these_kcal_per_mol": 0.8}
{"isomer": "C=C[C@H](CCO)C[C@@H](C=C)c1ccc(Cl)cc1", "enthalpy_above_the_lowest_of_these_kcal_per_mol": 0.0}

**C15H22N4O2S3 (±0.3 kcal/mol)**

{"isomer": "CN(C)[C@H]1[C@H](CC(=O)c2nnns2)C[C@H]2CCS[C@@H]2[C@H]1SCC=O", "enthalpy_above_the_lowest_of_these_kcal_per_mol": 8.3}
{"isomer": "CN(C)[C@H]1[C@@H](CC(=O)c2nnns2)C[C@H]2CCS[C@H]2[C@H]1SCC=O", "enthalpy_above_the_lowest_of_these_kcal_per_mol": 8.0}
{"isomer": "CN(C)[C@H]1[C@@H](CC(=O)c2nnns2)C[C@H]2CCS[C@H]2[C@@H]1SCC=O", "enthalpy_above_the_lowest_of_these_kcal_per_mol": 5.1}
{"isomer": "CN(C)[C@H]1[C@H](CC(=O)c2nnns2)C[C@@H]2CCS[C@H]2[C@@H]1SCC=O", "enthalpy_above_the_lowest_of_these_kcal_per_mol": 0.0}

**C9H17N3O (±0.2 kcal/mol)**

{"isomer": "O/N=C/[C@H]1C[C@@H]2CCNNC[C@@H]2C1", "enthalpy_above_the_lowest_of_these_kcal_per_mol": 2.1}
{"isomer": "O/N=C\\[C@H]1C[C@@H]2CCNNC[C@H]2C1", "enthalpy_above_the_lowest_of_these_kcal_per_mol": 1.8}
{"isomer": "O/N=C/[C@H]1C[C@@H]2CCNNC[C@H]2C1", "enthalpy_above_the_lowest_of_these_kcal_per_mol": 1.2}
{"isomer": "O/N=C\\[C@H]1C[C@H]2CCNNC[C@@H]2C1", "enthalpy_above_the_lowest_of_these_kcal_per_mol": 0.0}

**C7H6O5 (±0.5 kcal/mol)**

{"isomer": "COC(=O)c1cocc1C(=O)O", "enthalpy_above_the_lowest_of_these_kcal_per_mol": 9.7}
{"isomer": "O=C(O)Cc1ccc(C(=O)O)o1", "enthalpy_above_the_lowest_of_these_kcal_per_mol": 0.0}

**C8H10F2O (±0.2 kcal/mol)**

{"isomer": "CO/C=C/C=C\\C=C/C(F)F", "enthalpy_above_the_lowest_of_these_kcal_per_mol": 3.5}
{"isomer": "CO/C=C/C=C/C=C\\C(F)F", "enthalpy_above_the_lowest_of_these_kcal_per_mol": 2.0}
{"isomer": "CO/C=C/C=C\\C=C\\C(F)F", "enthalpy_above_the_lowest_of_these_kcal_per_mol": 1.4}
{"isomer": "CO/C=C/C=C/C=C/C(F)F", "enthalpy_above_the_lowest_of_these_kcal_per_mol": 0.0}